Calculated binding of pairs of molecules (gas phase, best geometry found, against the relaxed molecules far apart, ±0.004 eV):

pair: energy gained on contact (eV)
- C1=CCC=CC1 with CN (methylamine): 0.148
- C#C/C=C/C with Clc1ccccc1 (chlorobenzene): 0.171
- CC(=S)CCl with Br (hydrogen bromide): 0.189
- N#CCF with c1ccoc1 (furan): 0.190
- C=CC(=O)CO with CS (methanethiol): 0.192
- CP(C)/C=N/O with c1ccncc1 (pyridine): 0.202
- CF (fluoromethane) with Oc1ccccn1 (2-hydroxypyridine): 0.240
- [SiH3]CCCl with O=c1cccc[nH]1 (2-pyridone): 0.255
- CC(=O)OC=O with CNC (dimethylamine): 0.262
- N[C@@H]1C=N1 with ClC(Cl)Cl (chloroform): 0.268
- [C-]#[N+]C[N+](=O)[O-] with C1CCOC1 (tetrahydrofuran): 0.461
- [NH4+] (ammonium) with NN (hydrazine): 1.183

21
C1=CCC=CC1 and CN, energy gained on contact 0.148 eV
C -0.8707 1.3987 0.5652
C 0.3721 1.6515 0.1544
C 1.5671 0.8566 0.5818
C 1.2200 -0.2316 1.5505
C -0.0229 -0.4876 1.9615
C -1.2219 0.2898 1.5096
H -1.6847 2.0160 0.2054
H 0.5458 2.4709 -0.5323
H 2.3157 1.5210 1.0244
H 2.0476 0.4177 -0.2987
H 2.0358 -0.8399 1.9208
H -0.1945 -1.2970 2.6605
H -1.9431 -0.3853 1.0350
H -1.7473 0.6962 2.3795
C -0.6092 -0.8422 -2.5060
N 0.3399 -1.5148 -1.6223
H -0.4200 -1.1469 -3.5335
H -1.6625 -1.0390 -2.2820
H -0.4503 0.2321 -2.4447
H 0.2101 -2.5162 -1.6691
H 0.1728 -1.2498 -0.6600

23
C#C/C=C/C and Clc1ccccc1, energy gained on contact 0.171 eV
C 3.6191 -0.0975 0.0908
C 2.5185 -0.5904 0.0116
C 1.2089 -1.1408 -0.1080
C 0.7427 -2.1173 0.6804
C -0.6345 -2.6795 0.5690
H 4.5925 0.3190 0.1631
H 0.5716 -0.7165 -0.8756
H 1.3915 -2.5198 1.4498
H -0.6026 -3.7560 0.3977
H -1.1957 -2.5161 1.4899
H -1.1832 -2.2132 -0.2475
Cl -3.2091 0.0561 1.1078
C -1.9109 0.8799 0.3080
C -0.8798 1.4203 1.0648
C 0.1598 2.0763 0.4166
C 0.1644 2.1902 -0.9692
C -0.8767 1.6438 -1.7118
C -1.9229 0.9824 -1.0766
H -0.8911 1.3177 2.1395
H 0.9737 2.4857 0.9969
H 0.9801 2.6934 -1.4675
H -0.8786 1.7287 -2.7890
H -2.7378 0.5535 -1.6408

12
CC(=S)CCl and Br, energy gained on contact 0.189 eV
C -0.0341 0.0800 1.0220
C 0.0768 0.1444 -0.4661
S -0.4478 -1.0147 -1.4746
C 0.7697 1.3503 -1.0386
Cl 0.0787 2.8724 -0.4084
H -0.7525 0.8279 1.3597
H -0.3528 -0.9014 1.3565
H 0.9240 0.3385 1.4768
H 0.6876 1.3714 -2.1183
H 1.8176 1.3383 -0.7412
Br -1.5707 -3.6792 1.0186
H -1.1963 -2.7278 0.0136